Heats of reaction (calculated, gas phase, 298.15 K, from a machine-learned potential, ±0.5 kcal/mol)

reaction: type, reaction enthalpy (kcal/mol), Gibbs energy of reaction (kcal/mol)
NCC=CC=O + hydrogen cyanide (C#N) → N#CC(O)C=CCN: addition of hydrogen cyanide to the carbonyl group, -9.3, 1.5
NCC=CC=O + water (O) → NCCC(O)C=O: addition of water to the C=C bond, -9.4, 2.4
NCC=CC=O + hydrogen bromide (Br) → NCC(Br)CC=O: addition of hydrogen bromide to the C=C bond, -15.5, -4.7
NCC=CC=O + methanol (CO) → COC(O)C=CCN: addition of methanol to the carbonyl group, -7.7, 5.9
NCC=CCC(=O)O + water (O) → NCC(O)CCC(=O)O: addition of water to the C=C bond, -13.4, -3.4
NCC=CCC(=O)O + chlorine (ClCl) → NCC=CC(Cl)C(=O)O + hydrogen chloride (Cl): chlorination of a saturated carbon, -24.3, -25.4
NCC=CCC(=O)O + hydrogen chloride (Cl) → NCC(Cl)CCC(=O)O: addition of hydrogen chloride to the C=C bond, -16.7, -6.9
NCC=CCC(=O)O + 1,3-butadiene (C=CC=C) → NCC1CC=CCC1CC(=O)O: Diels-Alder reaction with 1,3-butadiene, -37.8, -23.2
NCC=CCl + chlorine (ClCl) → NC(Cl)C=CCl + hydrogen chloride (Cl): chlorination of a saturated carbon, -33.8, -33.0
NCC=CCl + hydrogen bromide (Br) → NCC(Br)CCl: addition of hydrogen bromide to the C=C bond, -19.3, -8.1
NCC=CCl + hydrogen ([H][H]) → NCCCCl: hydrogenation of the C=C bond, -30.6, -21.7
NCC=CCl + water (O) → NCCC(O)Cl: addition of water to the C=C bond, -18.4, -6.0
NCC=C[N+](=O)[O-] + bromine (BrBr) → NCC(Br)C(Br)[N+](=O)[O-]: addition of bromine to the C=C bond, -24.2, -12.4
NCC=C[N+](=O)[O-] + methane (C) → C=C[N+](=O)[O-] + ethylamine (CCN): exchange of groups with methane, 5.9, 4.1
NCC=C[N+](=O)[O-] + hydrogen bromide (Br) → NCCC(Br)[N+](=O)[O-]: addition of hydrogen bromide to the C=C bond, -13.3, -2.6
NCC=C[N+](=O)[O-] + methane (C) → CC=C[N+](=O)[O-] + methylamine (CN): exchange of groups with methane, 4.0, 1.9
O=C(C=CC1CC1)OO + bromine (BrBr) → O=C(OO)C(Br)C(Br)C1CC1: addition of bromine to the C=C bond, -20.5, -8.8
O=C(C=CC1CC1)OO + methane (C) → C=CC(=O)OO + methylcyclopropane (CC1CC1): exchange of groups with methane, 8.6, 6.7
O=C(C=CC1CC1)OO + hydrogen ([H][H]) → CC(C)C=CC(=O)OO: opening of the three-membered ring with hydrogen, -35.6, -27.6
O=C(C=CC1CC1)OO + hydrogen chloride (Cl) → O=C(CC(Cl)C1CC1)OO: addition of hydrogen chloride to the C=C bond, -11.7, -0.9
O=C(O)C=CB(O)O + 1,3-butadiene (C=CC=C) → O=C(O)C1CC=CCC1B(O)O: Diels-Alder reaction with 1,3-butadiene, -34.2, -20.1
O=C(O)C=CB(O)O + hydrogen bromide (Br) → O=C(O)C(Br)CB(O)O: addition of hydrogen bromide to the C=C bond, -11.0, -0.6
O=C(O)C=CB(O)O + hydrogen chloride (Cl) → O=C(O)C(Cl)CB(O)O: addition of hydrogen chloride to the C=C bond, -8.0, 1.8
O=C(O)C=CB(O)O + hydrogen ([H][H]) → O=C(O)CCB(O)O: hydrogenation of the C=C bond, -26.0, -18.1
O=C(O)C=CCCl + hydrogen chloride (Cl) → O=C(O)CC(Cl)CCl: addition of hydrogen chloride to the C=C bond, -14.6, -3.8
O=C(O)C=CCCl + hydrogen bromide (Br) → O=C(O)C(Br)CCCl: addition of hydrogen bromide to the C=C bond, -13.9, -2.9
O=C(O)C=CCCl + methane (C) → CC=CCCl + formic acid (O=CO): exchange of groups with methane, 8.8, 6.6
O=C(O)C=CCCl + hydrogen bromide (Br) → O=C(O)CC(Br)CCl: addition of hydrogen bromide to the C=C bond, -16.6, -5.8
O=C(O)C=CCO + methanol (CO) → COC(=O)C=CCO + water (O): esterification with methanol, -5.0, -3.8
O=C(O)C=CCO + chlorine (ClCl) → O=C(O)C=CC(O)Cl + hydrogen chloride (Cl): chlorination of a saturated carbon, -31.9, -31.3
O=C(O)C=CCO + bromine (BrBr) → O=C(O)C(Br)C(Br)CO: addition of bromine to the C=C bond, -24.1, -12.4
O=C(O)C=CCO → O=CC=CC(=O)O + hydrogen ([H][H]): loss of hydrogen from the alcohol, 17.2, 8.5
O=C(O)C=CS + methanol (CO) → COC(=O)C=CS + water (O): esterification with methanol, -5.0, -3.9
O=C(O)C=CS + water (O) → O=C(O)CC(O)S: addition of water to the C=C bond, -7.6, 3.5
O=C(O)C=CS + 1,3-butadiene (C=CC=C) → O=C(O)C1CC=CCC1S: Diels-Alder reaction with 1,3-butadiene, -36.1, -21.9
O=C(O)C=CS + bromine (BrBr) → O=C(O)C(Br)C(S)Br: addition of bromine to the C=C bond, -16.3, -5.6
O=C(O)C=C[N+](=O)[O-] + water (O) → O=C(O)C(O)C[N+](=O)[O-]: addition of water to the C=C bond, -12.5, -0.8
O=C(O)C=C[N+](=O)[O-] + hydrogen chloride (Cl) → O=C(O)CC(Cl)[N+](=O)[O-]: addition of hydrogen chloride to the C=C bond, -13.3, -2.5
O=C(O)C=C[N+](=O)[O-] → C=C[N+](=O)[O-] + carbon dioxide (O=C=O): loss of carbon dioxide, -8.5, -18.8
O=C(O)C=C[N+](=O)[O-] + methane (C) → C=C[N+](=O)[O-] + acetic acid (CC(=O)O): exchange of groups with methane, 0.6, -1.8
O=C(O)C=C[SiH3] → C=C[SiH3] + carbon dioxide (O=C=O): loss of carbon dioxide, -4.2, -15.3
O=C(O)C=C[SiH3] + hydrogen bromide (Br) → O=C(O)C(Br)C[SiH3]: addition of hydrogen bromide to the C=C bond, -12.2, -2.3
O=C(O)C=C[SiH3] + bromine (BrBr) → O=C(O)C(Br)C([SiH3])Br: addition of bromine to the C=C bond, -22.1, -11.4
O=C(O)C=C[SiH3] + methane (C) → C=C[SiH3] + acetic acid (CC(=O)O): exchange of groups with methane, 4.9, 1.8
O=C(O)CC=CBr + hydrogen chloride (Cl) → O=C(O)CC=CCl + hydrogen bromide (Br): exchange of bromine for chlorine, 1.3, 1.2
O=C(O)CC=CBr + methylamine (CN) → CNC(=O)CC=CBr + water (O): condensation of the acid with methylamine, -7.0, -6.0
O=C(O)CC=CBr + methane (C) → CCC=CBr + formic acid (O=CO): exchange of groups with methane, 9.1, 7.4
O=C(O)CC=CBr + methane (C) → acetic acid (CC(=O)O) + CC=CBr: exchange of groups with methane, 1.3, -1.2